Conformers (computed, gas phase, atoms numbered as in the SMILES, hydrogens last, ±0.4 kJ/mol)

N#C[C@@](N)(CN)CC(F)F

conformer: shape, energy above the lowest (kJ/mol)
1: C2-C3-N4-H11 -47°; C2-C3-C5-N6 -60°; C3-C5-N6-H15 78°; C2-C3-C7-C8 -180°; C3-C7-C8-F9 -167°, 0.0
2: C2-C3-N4-H11 -69°; C2-C3-C5-N6 178°; C3-C5-N6-H15 -72°; C2-C3-C7-C8 50°; C3-C7-C8-F9 -178°, 5.7
3: C2-C3-N4-H11 170°; C2-C3-C5-N6 178°; C3-C5-N6-H15 148°; C2-C3-C7-C8 -60°; C3-C7-C8-F9 -74°, 7.5
4: C2-C3-N4-H11 -75°; C2-C3-C5-N6 -179°; C3-C5-N6-H15 -92°; C2-C3-C7-C8 54°; C3-C7-C8-F9 64°, 10.2
5: C2-C3-N4-H11 53°; C2-C3-C5-N6 177°; C3-C5-N6-H15 -172°; C2-C3-C7-C8 -47°; C3-C7-C8-F9 175°, 10.4

CC(=O)ONCCF

1: C1-C2-O4-N5 -179°; C2-O4-N5-C6 98°; O4-N5-C6-C7 180°; N5-C6-C7-F8 65°; hydrogen bond N5-H···O3 2.06 Å, 0.0
2: C1-C2-O4-N5 -176°; C2-O4-N5-C6 -129°; O4-N5-C6-C7 62°; N5-C6-C7-F8 62°; hydrogen bond N5-H···O3 2.02 Å, 0.2
3: C1-C2-O4-N5 -179°; C2-O4-N5-C6 98°; O4-N5-C6-C7 74°; N5-C6-C7-F8 -179°; hydrogen bond N5-H···O3 2.04 Å, 1.0
4: C1-C2-O4-N5 177°; C2-O4-N5-C6 -87°; O4-N5-C6-C7 -71°; N5-C6-C7-F8 80°, 3.2
5: C1-C2-O4-N5 179°; C2-O4-N5-C6 107°; O4-N5-C6-C7 -64°; N5-C6-C7-F8 179°; hydrogen bond N5-H···O3 2.03 Å, 4.3

CC(=O)/C(CC=O)=N/O

1: C1-C2-C4-C5 -174°; C2-C4-C5-C6 94°; C4-C5-C6-O7 -3°; C4-N8-O9-H16 179°, 0.0
2: C1-C2-C4-C5 176°; C2-C4-C5-C6 89°; C4-C5-C6-O7 132°; C4-N8-O9-H16 -180°, 5.2
3: C1-C2-C4-C5 178°; C2-C4-C5-C6 81°; C4-C5-C6-O7 131°; C4-N8-O9-H16 -179°, 5.3

CCO[C@@H]1CCCCO1

1: C1-C2-O3-C4 180°; C2-O3-C4-C5 -173°; O3 on C4 axial, 0.0
2: C1-C2-O3-C4 85°; C2-O3-C4-C5 -169°; O3 on C4 axial, 4.6
3: C1-C2-O3-C4 176°; C2-O3-C4-C5 -175°; O3 on C4 equatorial, 5.5
4: C1-C2-O3-C4 -94°; C2-O3-C4-C5 -168°; O3 on C4 axial, 5.7
5: C1-C2-O3-C4 79°; C2-O3-C4-C5 -173°; O3 on C4 equatorial, 10.6

S=C(NCc1ccccc1)NC1CCC1

1: S1-C2-N3-C4 165°; C2-N3-C4-C5 74°; N3-C4-C5-C6 34°; S1-C2-N11-C12 6°; C2-N11-C12-C13 81°, 0.0
2: S1-C2-N3-C4 165°; C2-N3-C4-C5 74°; N3-C4-C5-C6 36°; S1-C2-N11-C12 4°; C2-N11-C12-C13 174°, 2.5
3: S1-C2-N3-C4 6°; C2-N3-C4-C5 102°; N3-C4-C5-C6 121°; S1-C2-N11-C12 -179°; C2-N11-C12-C13 -179°, 4.3
4: S1-C2-N3-C4 5°; C2-N3-C4-C5 101°; N3-C4-C5-C6 122°; S1-C2-N11-C12 176°; C2-N11-C12-C13 -179°, 4.4
5: S1-C2-N3-C4 0°; C2-N3-C4-C5 173°; N3-C4-C5-C6 98°; S1-C2-N11-C12 -175°; C2-N11-C12-C13 70°, 5.0

C=C[C@@H](C#N)OC(=O)CN(C)C

1: C1-C2-C3-C4 2°; C2-C3-O6-C7 158°; C3-O6-C7-O8 -1°; O6-C7-C9-N10 -179°; C7-C9-N10-C11 65°, 0.0
2: C1-C2-C3-C4 3°; C2-C3-O6-C7 157°; C3-O6-C7-O8 -2°; O6-C7-C9-N10 -104°; C7-C9-N10-C11 -67°, 2.2
3: C1-C2-C3-C4 2°; C2-C3-O6-C7 158°; C3-O6-C7-O8 -1°; O6-C7-C9-N10 180°; C7-C9-N10-C11 71°, 2.3
4: C1-C2-C3-C4 119°; C2-C3-O6-C7 161°; C3-O6-C7-O8 -1°; O6-C7-C9-N10 -177°; C7-C9-N10-C11 -66°, 2.4
5: C1-C2-C3-C4 -2°; C2-C3-O6-C7 83°; C3-O6-C7-O8 0°; O6-C7-C9-N10 101°; C7-C9-N10-C11 -62°, 3.3